Calculated vibrations (isolated molecules, harmonic):

CC[C@H]1CC[C@H]1C(C)C, C9H18

Harmonic vibrations (cm^-1): 87, 117, 135, 151, 212, 222, 224, 252, 292, 310, 371, 406, 453, 529, 668, 761, 775, 833, 891, 907, 930, 939, 960, 970, 979, 994, 1028, 1059, 1080, 1124, 1149, 1173, 1197, 1219, 1227, 1255, 1263, 1271, 1278, 1311, 1316, 1344, 1358, 1399, 1403, 1408, 1415, 1420, 1485, 1492, 1494, 1498, 1505, 1508, 1510, 1514, 1517, 3008, 3022, 3024, 3026, 3028, 3034, 3046, 3054, 3062, 3067, 3094, 3100, 3106, 3108, 3109, 3110, 3113, 3122
Zero-point energy: 663 kJ/mol
Entropy at 298.15 K (vibrations below 60 cm^-1 counted as 60): 413.8 J/(mol K)
Rotational constants (GHz): 2.376, 1.086, 0.849

CC[C@H]1CC[C@@H]1C(C)C, C9H18

Harmonic vibrations (cm^-1): 64, 84, 109, 172, 178, 223, 235, 256, 296, 312, 341, 419, 473, 504, 608, 770, 787, 812, 893, 921, 930, 943, 964, 969, 975, 996, 1034, 1065, 1115, 1128, 1150, 1178, 1199, 1215, 1228, 1255, 1258, 1264, 1271, 1304, 1326, 1344, 1359, 1391, 1402, 1410, 1414, 1419, 1484, 1493, 1493, 1498, 1506, 1506, 1511, 1513, 1516, 2997, 3008, 3016, 3023, 3024, 3028, 3033, 3050, 3051, 3062, 3096, 3100, 3106, 3108, 3109, 3111, 3114, 3120
Zero-point energy: 662 kJ/mol
Entropy at 298.15 K (vibrations below 60 cm^-1 counted as 60): 421.4 J/(mol K)
Rotational constants (GHz): 2.502, 1.024, 0.777

C=CO[C@H]1CCc2cc(C(F)(F)F)ccc2O1, C12H11F3O2

Harmonic vibrations (cm^-1): 11, 34, 75, 101, 117, 152, 184, 208, 235, 274, 295, 327, 365, 405, 441, 444, 461, 505, 534, 568, 590, 624, 627, 657, 709, 730, 747, 751, 760, 846, 858, 884, 904, 917, 936, 959, 975, 988, 1007, 1030, 1088, 1095, 1125, 1148, 1170, 1196, 1202, 1215, 1229, 1252, 1268, 1302, 1339, 1353, 1361, 1367, 1386, 1400, 1419, 1448, 1470, 1481, 1492, 1546, 1640, 1672, 1683, 3054, 3063, 3084, 3098, 3123, 3181, 3188, 3203, 3214, 3218, 3278
Zero-point energy: 558 kJ/mol
Entropy at 298.15 K (vibrations below 60 cm^-1 counted as 60): 499.2 J/(mol K)
Rotational constants (GHz): 1.126, 0.233, 0.216

CS(=O)(=O)c1ccc(-c2ccncc2)o1, C10H9NO3S

Harmonic vibrations (cm^-1): 27, 40, 76, 86, 121, 176, 211, 248, 256, 315, 328, 380, 390, 398, 490, 504, 520, 569, 639, 675, 685, 695, 748, 781, 815, 838, 881, 896, 940, 953, 978, 982, 983, 1006, 1007, 1036, 1085, 1093, 1109, 1171, 1213, 1242, 1246, 1258, 1312, 1349, 1354, 1391, 1396, 1446, 1460, 1462, 1513, 1554, 1599, 1625, 1657, 3060, 3166, 3178, 3179, 3181, 3204, 3218, 3266, 3281
Zero-point energy: 466 kJ/mol
Entropy at 298.15 K (vibrations below 60 cm^-1 counted as 60): 477.5 J/(mol K)
Rotational constants (GHz): 1.558, 0.264, 0.238

O=C=C(Cl)COC(F)(F)F, C4H2ClF3O2

Harmonic vibrations (cm^-1): 21, 43, 95, 128, 136, 229, 296, 380, 440, 456, 514, 598, 618, 626, 664, 741, 893, 977, 1060, 1159, 1191, 1256, 1277, 1315, 1388, 1446, 1503, 2205, 3063, 3122
Zero-point energy: 167 kJ/mol
Entropy at 298.15 K (vibrations below 60 cm^-1 counted as 60): 416.2 J/(mol K)
Rotational constants (GHz): 1.957, 0.576, 0.493

O=C=C(Br)CCF, C4H4BrFO

Harmonic vibrations (cm^-1): 40, 80, 140, 164, 256, 351, 479, 493, 530, 647, 854, 945, 1022, 1100, 1122, 1241, 1286, 1347, 1409, 1427, 1460, 1520, 2198, 3043, 3063, 3097, 3121
Zero-point energy: 194 kJ/mol
Entropy at 298.15 K (vibrations below 60 cm^-1 counted as 60): 377.2 J/(mol K)
Rotational constants (GHz): 1.960, 1.248, 0.861